Isomers, calculated (isolated molecules, 298.15 K)

C7H14O2Si (±0.009 eV):

isomer: relative enthalpy (eV)
- C=C[C@H]([SiH3])OC/C=C\CO: 0.033
- C=C[C@H]([SiH3])OC/C=C/CO: 0.000

C6H6OS2 (±0.018 eV):

- Sc1ccc([C@H]2CO2)s1: 1.416
- S[C@H]1O[C@H]1c1cccs1: 1.342
- S=C(S)Cc1ccco1: 0.923
- CSc1cscc1C=O: 0.431
- O=C(S)Cc1cccs1: 0.000

C11H20ClN3O2Si (±0.012 eV):

- C[Si](C)(C)[C@]1(Oc2nnco2)CCNC[C@@H](Cl)C1: 0.040
- C[Si](C)(C)[C@]1(Oc2nnco2)CCNC[C@H](Cl)C1: 0.000

C5H12NO4P (±0.009 eV):

- CP(C)C[C@H](O)[C@H](O)[N+](=O)[O-]: 0.010
- CP(C)C[C@H](O)[C@@H](O)[N+](=O)[O-]: 0.000

C10H8O5S (±0.03 eV):

- CS(=O)(=O)c1cc2ccc(C(=O)O)cc2o1: 0.090
- CS(=O)(=O)c1ccc2cc(C(=O)O)oc2c1: 0.000

C14H23NS (±0.011 eV):

- CC[C@H]1C[C@@H](CC[C@H]2CCCCS2)[C@H]1C#N: 0.053
- CC[C@H]1C[C@H](CC[C@H]2CCCCS2)[C@@H]1C#N: 0.049
- CC[C@H]1C[C@H](CC[C@@H]2CCCCS2)[C@@H]1C#N: 0.042
- CC[C@H]1C[C@H](CC[C@@H]2CCCCS2)[C@H]1C#N: 0.000